Bond strengths (calculated, isolated molecules, 298.15 K, some bonds left out, ±2 kJ/mol)

**CC#CC(Br)CO**

bond	radicals formed	bond dissociation enthalpy (kJ/mol)
C-C	[CH3] (methyl radical) + [C]#CC(Br)CO	532
C-C	[C]#CC + OC[CH]Br	515
O-H	CC#CC(Br)C[O] + [H] (hydrogen atom)	450
C-O	[CH2]C(Br)C#CC + [OH] (hydroxyl radical)	394
C-H	[CH2]C#CC(Br)CO + [H] (hydrogen atom)	380
C-H	CC#C[C](Br)CO + [H] (hydrogen atom)	373
C-C	CC#C[CH]Br + [CH2]O	322
C-Br	CC#C[CH]CO + [Br] (bromine atom)	250

**COc1ccc(C(Br)CO)cc1**

bond	radicals formed	bond dissociation enthalpy (kJ/mol)
C-H	COc1[c]cc(C(Br)CO)cc1 + [H] (hydrogen atom)	472
C-H	COc1c[c]c(C(Br)CO)cc1 + [H] (hydrogen atom)	471
O-H	COc1ccc(C(Br)C[O])cc1 + [H] (hydrogen atom)	449
C-C	COc1cc[c]cc1 + OC[CH]Br	438
C-O	C[O] (methoxy radical) + OCC(Br)c1cc[c]cc1	429
C-H	[CH2]Oc1ccc(C(Br)CO)cc1 + [H] (hydrogen atom)	409
C-O	[CH2]C(Br)c1ccc(OC)cc1 + [OH] (hydroxyl radical)	392
C-H	COc1ccc([C](Br)CO)cc1 + [H] (hydrogen atom)	376
C-C	COc1ccc([CH]Br)cc1 + [CH2]O	321
C-O	[CH3] (methyl radical) + [O]c1ccc(C(Br)CO)cc1	274
C-Br	COc1ccc([CH]CO)cc1 + [Br] (bromine atom)	256

**C[Si](C)(C)C(Br)CO**

bond	radicals formed	bond dissociation enthalpy (kJ/mol)
O-H	C[Si](C)(C)C(Br)C[O] + [H] (hydrogen atom)	447
C-H	[CH2][Si](C)(C)C(Br)CO + [H] (hydrogen atom)	423
C-H	C[Si](C)(C)[C](Br)CO + [H] (hydrogen atom)	398
C-O	[CH2]C(Br)[Si](C)(C)C + [OH] (hydroxyl radical)	387
C-Si	[CH3] (methyl radical) + C[Si](C)C(Br)CO	386
C-Si	C[Si](C)C + OC[CH]Br	382
C-C	C[Si](C)(C)[CH]Br + [CH2]O	349
C-Br	C[Si](C)(C)[CH]CO + [Br] (bromine atom)	298

**Cc1ccc(C(Br)CO)cc1**

bond	radicals formed	bond dissociation enthalpy (kJ/mol)
C-H	Cc1c[c]c(C(Br)CO)cc1 + [H] (hydrogen atom)	472
C-H	Cc1[c]cc(C(Br)CO)cc1 + [H] (hydrogen atom)	472
O-H	Cc1ccc(C(Br)C[O])cc1 + [H] (hydrogen atom)	449
C-C	Cc1cc[c]cc1 + OC[CH]Br	435
C-C	[CH3] (methyl radical) + OCC(Br)c1cc[c]cc1	434
C-O	[CH2]C(Br)c1ccc(C)cc1 + [OH] (hydroxyl radical)	392
C-H	Cc1ccc([C](Br)CO)cc1 + [H] (hydrogen atom)	377
C-H	[CH2]c1ccc(C(Br)CO)cc1 + [H] (hydrogen atom)	374
C-C	Cc1ccc([CH]Br)cc1 + [CH2]O	321
C-Br	Cc1ccc([CH]CO)cc1 + [Br] (bromine atom)	257